## Acidities (computed, isolated molecules, 298.15 K, ±2 kJ/mol)

### CC(=O)C1CCN(Cl)CC1

ion formed: atom; deprotonation enthalpy (kJ/mol)
- [CH2-]C(=O)C1CCN(Cl)CC1: C; 1502
- CC(=O)[C-]1CCN(Cl)CC1: C; 1503

### CC(=O)C1CCN(N(C)C)CC1

- [CH2-]C(=O)C1CCN(N(C)C)CC1: C; 1525
- CC(=O)[C-]1CCN(N(C)C)CC1: C; 1530